Geometry (calculated, isolated molecules, Å, at the energy minimum):

36
C14H18F2OS
C 0.2270 2.2319 0.9059
H 2.1062 -2.1349 0.2139
C 1.3982 -1.2905 -1.6250
H -2.5145 0.1883 1.0577
H -1.5186 1.2470 4.5439
H 0.3394 1.7337 2.9917
O 1.7593 1.0983 -1.9151
C -2.6243 1.2550 1.2527
H -0.0855 0.3744 1.9711
H -0.1624 2.5429 -1.1733
H -1.8946 2.7416 2.6077
C 1.0853 -1.5495 -2.9603
C 1.9864 -3.6181 -1.3352
C 1.2229 0.0953 -1.0568
F -3.4268 1.1967 3.9937
C -0.2500 0.4315 -0.8667
C 1.6703 -3.8695 -2.6645
H 1.2999 2.0815 0.7714
F -2.0005 -0.3933 3.5341
H -0.7638 0.2914 -1.8189
H 2.6500 0.8350 -2.1581
C 1.2215 -2.8316 -3.4770
C -1.7344 1.6765 2.4163
H 1.7770 -4.8661 -3.0682
C -2.1237 0.9564 3.6849
H -0.6740 -0.2930 -0.1691
H 0.0772 3.2978 1.0869
S -2.2726 2.2033 -0.2433
H -3.6721 1.4443 1.4790
C -0.4944 1.8630 -0.3890
C -0.2533 1.4439 2.1206
C 1.8522 -2.3319 -0.8204
H 1.7320 0.1300 -0.0866
H 2.3419 -4.4184 -0.7013
H 0.7414 -0.7402 -3.5905
H 0.9773 -3.0231 -4.5124
SMILES: O[C@@H](C[C@@H]1CC[C@H](C(F)F)CS1)c1ccccc1

31
C14H14FNO
C -1.5197 -1.1685 -2.1064
H 1.9935 -1.6062 0.0087
H 2.0393 2.3273 4.0114
O 1.4764 0.8824 -0.4314
H 0.3727 -1.5439 4.6635
H -0.7732 2.1271 -1.9574
N 1.0066 -1.4488 -0.1525
H -1.8623 -0.2483 -5.3515
C -0.8174 0.1632 -0.0819
H -1.2152 1.9339 -4.3788
C -1.7755 -1.2783 -3.4685
H 1.7627 2.0356 1.5484
C 1.2138 0.4073 4.4427
F 1.3628 0.5657 5.7696
C -1.6594 -0.1642 -4.2935
C 1.4537 1.2557 2.2268
C -1.2937 1.0604 -3.7470
C 1.6129 1.4253 3.5987
C 0.6683 -0.7718 3.9689
C -1.0390 1.1675 -2.3831
C -1.1423 0.0543 -1.5453
C 0.6740 -0.0950 0.2272
H -2.0708 -2.2314 -3.8846
H 1.2416 0.8609 -1.3643
H -1.0511 1.1632 0.2826
H 0.8268 -1.5910 -1.1390
C 0.5202 -0.9285 2.5964
H -1.4052 -0.5530 0.4910
H -1.6186 -2.0355 -1.4657
H 0.1084 -1.8454 2.2002
C 0.9096 0.0802 1.7148
SMILES: N[C@@](O)(Cc1ccccc1)c1ccc(F)cc1